**Electron affinities of radicals (computed, isolated molecules, 298.15 K, machine-learned potential, ±2 kJ/mol)**

radical,anion,electron affinity (kJ/mol)
CSCC=N[CH]C(C)=O,CSCC=N[CH-]C(C)=O,198
[CH2]C(=O)CN=CCSC,[CH2-]C(=O)CN=CCSC,218
[C]#CCC(=O)N=[N+]=[N-],[C-]#CCC(=O)N=[N+]=[N-],321
C#C[CH]C(=O)N=[N+]=[N-],C#C[CH-]C(=O)N=[N+]=[N-],247
C=COCC[NH],C=COCC[NH-],94
[O]B(O)CC(O)O,[O-]B(O)CC(O)O,349
COC(=O)[C](C)CCN,COC(=O)[C-](C)CCN,152
COC(=O)C(C)CC[NH],COC(=O)C(C)CC[NH-],90